# Cube of single atoms of H, Na and O, Na17HO, computed

Start (Å):
Na (0.00, 0.03, 0.04); Na (1.67, -0.02, 0.04); Na (3.36, 0.00, -0.02); Na (3.30, 1.48, 0.06); Na (3.52, 3.12, 0.08); Na (2.21, 3.46, -0.01); Na (0.51, 3.47, -0.03); Na (-0.01, 2.40, 0.08); Na (-0.02, -0.15, 2.57); Na (2.41, -0.01, 3.43); Na (3.46, 0.56, 3.50); Na (3.56, 2.20, 3.46); Na (3.08, 3.50, 3.42); Na (1.40, 3.50, 3.44); Na (-0.08, 3.25, 3.42); Na (0.04, 1.53, 3.49); O (3.47, -0.01, 1.63); H (3.39, 3.43, 1.75); Na (0.12, 3.44, 1.68)

Relaxed: Na17HO
Energy released: 8449 kJ/mol, ±2%

Relaxed positions (Å):
Na 2.55 -2.13 -2.36
Na 1.22 -0.74 0.96
Na 4.04 -2.02 0.70
Na 3.59 0.85 -0.49
Na 4.95 3.98 1.21
Na 1.54 4.22 -0.30
Na -1.79 5.08 -1.02
Na -1.20 1.63 -0.14
Na -1.19 0.70 3.22
Na 2.82 -0.36 3.81
Na 5.37 0.66 2.27
Na 2.37 2.00 2.00
Na 4.76 3.01 4.61
Na 2.33 5.47 3.28
Na -2.79 3.28 5.03
Na 1.01 2.48 5.29
O 3.36 -0.13 1.61
H 3.33 2.98 -0.03
Na -0.88 4.21 2.38

Heated to 2200 K, 1.5 ps at each temperature: Na13HO, Na2 and 2 Na

---

# Pair of linked rings of single atoms of Si, Si24

Start (Å):
Si (4.05, 0.01, -0.04); Si (3.36, 2.09, 0.04); Si (1.87, 3.35, 0.01); Si (0.08, 3.91, 0.11); Si (-2.07, 3.62, 0.09); Si (-3.38, 2.04, -0.03); Si (-3.83, -0.02, 0.01); Si (-3.34, -1.90, 0.01); Si (-2.09, -3.60, 0.05); Si (-0.06, -3.82, -0.02); Si (1.91, -3.32, -0.07); Si (3.35, -1.98, -0.04); Si (8.06, -0.07, -0.03); Si (7.37, -0.09, 1.99); Si (6.07, -0.04, 3.31); Si (4.13, 0.01, 3.88); Si (2.04, 0.03, 3.56); Si (0.61, -0.06, 1.82); Si (0.20, 0.01, -0.04); Si (0.74, 0.03, -1.92); Si (2.03, -0.12, -3.54); Si (4.10, -0.01, -3.92); Si (5.97, 0.02, -3.32); Si (7.43, 0.04, -1.94)

Relaxed: Si24
Energy released: 819 kcal/mol, ±2%

Relaxed positions (Å):
Si 4.70 0.69 0.00
Si 4.02 2.96 0.33
Si 1.89 1.91 0.44
Si -0.34 2.68 0.27
Si -0.21 3.49 -1.89
Si -1.13 1.38 -1.83
Si -2.95 -0.00 -1.01
Si -1.04 -1.49 -0.78
Si -0.21 -3.09 0.84
Si 1.99 -2.38 0.07
Si 3.52 -3.29 -1.51
Si 3.41 -0.98 1.38
Si 7.12 0.13 0.13
Si 5.75 -0.74 1.81
Si 4.36 -0.18 3.64
Si 3.63 1.64 2.23
Si 1.78 0.22 2.81
Si 0.02 -0.80 1.49
Si -1.54 0.70 0.67
Si 1.17 -0.06 -0.55
Si -0.01 -0.61 -2.67
Si 2.20 -1.38 -2.24
Si 4.39 -1.09 -1.66
Si 6.08 0.40 -2.00

---

# Spider of single atoms of Al, Cl and H, Al13H13Cl12

Start (Å):
H (1.22, 1.36, 0.07); Al (-0.37, 1.71, -0.11); Cl (-1.53, 0.63, -0.08); H (-1.55, -0.72, 0.03); Al (-0.48, -1.70, 0.03); Cl (1.10, -1.48, 0.02); H (3.18, 1.28, 0.87); Al (4.55, 1.92, 1.49); Cl (5.65, 2.49, 0.00); H (6.69, 2.90, -1.22); Al (1.29, 3.05, 0.96); Cl (1.90, 4.64, 1.49); H (2.24, 5.75, 0.07); Al (2.70, 6.77, -1.19); Cl (-1.39, 3.13, 0.82); H (-1.90, 4.52, 1.47); Al (-2.58, 5.75, 0.16); Cl (-2.82, 6.75, -1.14); H (-3.20, 1.23, 0.81); Al (-4.60, 1.90, 1.35); Cl (-5.66, 2.35, 0.17); H (-6.82, 2.74, -1.16); Al (-3.17, -1.33, 0.92); Cl (-4.57, -1.87, 1.46); H (-5.68, -2.29, 0.09); Al (-6.76, -2.79, -1.29); Cl (-1.37, -3.26, 0.81); H (-1.84, -4.67, 1.38); Al (-2.34, -5.61, 0.07); Cl (-2.69, -6.64, -1.12); H (1.46, -3.23, 0.93); Al (1.88, -4.52, 1.57); Cl (2.40, -5.69, -0.07); H (2.89, -6.75, -1.26); Al (3.27, -1.36, 0.78); Cl (4.62, -1.84, 1.48); H (5.67, -2.25, 0.08); Al (6.80, -2.64, -1.20)

Relaxed: Al5H5Cl5, 2 Al3H3Cl2 and Al2H2Cl3
Energy released: 7695 kJ/mol, ±2%

Relaxed positions (Å):
H -0.62 4.16 -2.79
Al -0.49 3.10 -1.65
Cl -1.61 1.26 -1.95
H 0.52 -1.53 -1.36
Al -0.44 -1.16 -0.18
Cl 0.53 0.35 1.12
H 2.49 0.74 -0.92
Al 3.42 0.61 0.48
Cl 5.34 0.94 -0.75
H 3.73 0.75 -3.43
Al 1.91 2.36 -1.07
Cl 2.97 2.78 0.94
H 3.31 2.83 -1.95
Al 4.53 1.90 -2.69
Cl -1.20 3.89 0.33
H -3.80 5.10 1.42
Al -3.56 4.16 0.19
Cl -3.79 4.99 -1.75
H -3.14 0.65 0.80
Al -4.31 1.72 0.13
Cl -6.04 0.69 1.08
H -4.63 0.92 -1.31
Al -2.91 -0.90 0.22
Cl -3.25 -1.91 2.30
H -4.28 -1.31 -0.55
Al -5.90 -0.44 -1.21
Cl -0.07 -3.08 1.33
H -2.09 -4.74 3.02
Al -2.15 -3.80 1.78
Cl -2.95 -4.36 -0.08
H 2.29 -1.97 2.56
Al 1.66 -3.13 3.88
Cl 3.00 -4.76 2.48
H 2.90 -2.71 0.10
Al 3.68 -1.16 2.26
Cl 4.42 -0.66 4.18
H 4.72 -2.42 1.77
Al 3.98 -3.64 0.81

Heated to 2200 K, 1.5 ps at each temperature: AlHCl2, AlH3, 2 AlH2Cl, AlH2, AlCl2 and 7 other small pieces

---

# Spring of single atoms of C and O, C18O7

Start (Å):
C (1.91, -0.06, -0.14); C (1.52, 1.06, 0.27); O (0.55, 1.76, 0.48); C (-0.67, 1.85, 0.84); C (-1.71, 0.93, 0.99); C (-1.86, -0.12, 1.29); C (-1.51, -1.21, 1.56); C (-0.43, -1.88, 1.76); C (0.81, -1.60, 2.16); C (1.67, -0.81, 2.22); O (1.82, 0.24, 2.60); C (1.24, 1.41, 2.82); O (0.16, 1.86, 3.00); C (-0.96, 1.57, 3.27); C (-1.67, 0.72, 3.51); C (-1.75, -0.48, 3.87); O (-1.19, -1.54, 4.00); O (0.10, -1.93, 4.44); C (1.11, -1.56, 4.57); O (1.80, -0.47, 4.82); C (1.86, 0.65, 5.05); C (0.96, 1.61, 5.42); O (-0.14, 1.95, 5.65); C (-1.21, 1.38, 5.86); C (-1.91, 0.38, 6.11)

Relaxed: C18O7
Energy released: 3011 kJ/mol, ±2%

Heated to 2200 K, 1.5 ps at each temperature: C16O5 and 2 CO (carbon monoxide)

---

# Stick-man of single atoms of N, N18

Start (Å):
N 0.69 1.40 -0.06
N -0.72 1.25 -0.11
N -1.60 -0.05 -0.00
N -0.67 -1.35 -0.03
N 0.83 -1.38 0.04
N 0.06 -3.19 -0.06
N -0.03 -4.74 -0.02
N 0.01 -6.37 0.10
N -3.77 -1.30 0.04
N -2.26 -1.96 -0.07
N 2.10 -3.08 -0.06
N 3.63 -2.99 0.08
N -2.57 -10.48 0.03
N -1.88 -9.22 -0.03
N -1.14 -8.15 -0.04
N 1.19 -8.09 0.02
N 1.86 -9.27 -0.05
N 2.65 -10.52 -0.02

Relaxed: N6, 2 N3 and 3 N2 (nitrogen)
Energy released: 3720 kJ/mol, ±2%

Relaxed positions (Å):
N 0.89 3.21 -0.13
N 0.34 2.28 0.04
N -1.71 -0.59 0.25
N -0.55 -0.81 0.25
N 0.60 -1.03 0.25
N -0.77 -3.73 -0.15
N -0.55 -4.86 0.14
N -0.33 -5.97 0.43
N -4.58 -2.72 0.36
N -3.89 -3.58 0.36
N 2.45 -3.91 0.44
N 3.48 -3.52 0.46
N -1.56 -10.79 -0.77
N -0.77 -9.99 -0.84
N 0.04 -9.06 -1.05
N 2.54 -7.28 -0.19
N 1.76 -8.09 -0.14
N 0.97 -9.04 0.04

Heated to 2200 K, 1.5 ps at each temperature: 9 N2

---

# Table of single atoms of C and O, C12O10

Start (Å):
O -3.20 -2.14 -0.14
O -1.64 -2.04 0.07
C -0.11 -2.19 0.07
C 1.32 -2.10 0.09
C 2.83 -2.04 -0.07
O 3.19 -0.83 -0.06
O 3.06 0.61 -0.06
C 3.08 2.10 -0.07
O 1.71 2.09 0.08
O 0.12 1.99 0.06
O -1.33 2.01 -0.10
C -2.77 2.07 -0.04
C -3.02 0.87 -0.09
C -3.05 -0.77 0.04
C -3.12 -2.00 -1.63
O -3.10 -2.07 -3.09
O -3.01 2.09 -1.56
C -3.09 2.13 -3.05
C 3.16 -2.05 -1.56
C 3.08 -2.04 -3.18
C 3.17 2.05 -1.56
O 3.11 2.04 -3.02

Relaxed: C9O6, CO2 and 2 CO (carbon monoxide)
Energy released: 47.4 eV, ±2%

Heated to 2200 K, 1.5 ps at each temperature: C8O5, CO2 (carbon dioxide) and 3 CO (carbon monoxide)